Conformers, computed (gas phase, atoms numbered as in the SMILES, hydrogens last, ±0.1 kcal/mol)

**N[C@@]1(/C=N/c2ccccc2)CCC[C@@H](CO)C1**

conformer  shape                                                                                                                                                                                                                     relative energy (kcal/mol)
1          H18-N1-C2-C3 -128°; N1-C2-C3-N4 6°; C3-N4-C5-C6 135°; C13-C14-C15-O16 160°; C14-C15-O16-H35 -73°; N1 on C2 axial; C3 on C2 equatorial; C15 on C14 axial; hydrogen bond N1-H···N4 2.10 Å; hydrogen bond O16-H···N1 2.07 Å  0.00
2          H18-N1-C2-C3 -29°; N1-C2-C3-N4 9°; C3-N4-C5-C6 -135°; C13-C14-C15-O16 174°; C14-C15-O16-H35 177°; N1 on C2 axial; C3 on C2 equatorial; C15 on C14 axial                                                                   1.45
3          H18-N1-C2-C3 -55°; N1-C2-C3-N4 2°; C3-N4-C5-C6 48°; C13-C14-C15-O16 -64°; C14-C15-O16-H35 -64°; N1 on C2 axial; C3 on C2 equatorial; C15 on C14 axial                                                                     2.12
4          H18-N1-C2-C3 73°; N1-C2-C3-N4 9°; C3-N4-C5-C6 134°; C13-C14-C15-O16 -172°; C14-C15-O16-H35 -179°                                                                                                                          5.17
5          H18-N1-C2-C3 -41°; N1-C2-C3-N4 11°; C3-N4-C5-C6 48°; C13-C14-C15-O16 -174°; C14-C15-O16-H35 71°                                                                                                                           5.33

**N[C@@]1(/C=N/c2ccccc2)CCC[C@H](CO)C1**

conformer  shape                                                                                                                                                           relative energy (kcal/mol)
1          H18-N1-C2-C3 -48°; N1-C2-C3-N4 3°; C3-N4-C5-C6 -48°; C13-C14-C15-O16 178°; C14-C15-O16-H35 -179°; N1 on C2 axial; C3 on C2 equatorial; C15 on C14 equatorial    0.00
2          H18-N1-C2-C3 -60°; N1-C2-C3-N4 -1°; C3-N4-C5-C6 48°; C13-C14-C15-O16 60°; C14-C15-O16-H35 63°; N1 on C2 axial; C3 on C2 equatorial; C15 on C14 equatorial       0.05
3          H18-N1-C2-C3 -62°; N1-C2-C3-N4 -7°; C3-N4-C5-C6 133°; C13-C14-C15-O16 -64°; C14-C15-O16-H35 71°; N1 on C2 axial; C3 on C2 equatorial; C15 on C14 equatorial     0.14
4          H18-N1-C2-C3 -59°; N1-C2-C3-N4 -7°; C3-N4-C5-C6 44°; C13-C14-C15-O16 175°; C14-C15-O16-H35 69°; N1 on C2 axial; C3 on C2 equatorial; C15 on C14 equatorial      0.57
5          H18-N1-C2-C3 58°; N1-C2-C3-N4 -115°; C3-N4-C5-C6 -133°; C13-C14-C15-O16 62°; C14-C15-O16-H35 -179°; N1 on C2 axial; C3 on C2 equatorial; C15 on C14 equatorial  1.33

**N[C@@]1(/C=N\c2ccccc2)CCC[C@@H](CO)C1**

conformer  shape                                                                                                                                                          relative energy (kcal/mol)
1          H18-N1-C2-C3 65°; N1-C2-C3-N4 -36°; C3-N4-C5-C6 -80°; C13-C14-C15-O16 -176°; C14-C15-O16-H35 70°; N1 on C2 equatorial; C3 on C2 axial; C15 on C14 equatorial   0.00
2          H18-N1-C2-C3 -78°; N1-C2-C3-N4 86°; C3-N4-C5-C6 109°; C13-C14-C15-O16 63°; C14-C15-O16-H35 180°; N1 on C2 equatorial; C3 on C2 axial; C15 on C14 equatorial    0.02
3          H18-N1-C2-C3 164°; N1-C2-C3-N4 87°; C3-N4-C5-C6 109°; C13-C14-C15-O16 -177°; C14-C15-O16-H35 69°; N1 on C2 equatorial; C3 on C2 axial; C15 on C14 equatorial   0.07
4          H18-N1-C2-C3 53°; N1-C2-C3-N4 32°; C3-N4-C5-C6 80°; C13-C14-C15-O16 -59°; C14-C15-O16-H35 -68°; N1 on C2 equatorial; C3 on C2 axial; C15 on C14 equatorial     0.56
5          H18-N1-C2-C3 177°; N1-C2-C3-N4 83°; C3-N4-C5-C6 115°; C13-C14-C15-O16 -177°; C14-C15-O16-H35 178°; N1 on C2 equatorial; C3 on C2 axial; C15 on C14 equatorial  0.80

**N[C@@]1(/C=N\c2ccccc2)CCC[C@H](CO)C1**

conformer  shape                                                                                                                                                         relative energy (kcal/mol)
1          H18-N1-C2-C3 -55°; N1-C2-C3-N4 -20°; C3-N4-C5-C6 105°; C13-C14-C15-O16 64°; C14-C15-O16-H35 -66°; N1 on C2 axial; C3 on C2 equatorial; C15 on C14 equatorial  0.00
2          H18-N1-C2-C3 -72°; N1-C2-C3-N4 156°; C3-N4-C5-C6 85°; C13-C14-C15-O16 176°; C14-C15-O16-H35 180°; N1 on C2 axial; C3 on C2 equatorial; C15 on C14 equatorial  2.04
3          H18-N1-C2-C3 -76°; N1-C2-C3-N4 80°; C3-N4-C5-C6 -79°; C13-C14-C15-O16 -61°; C14-C15-O16-H35 -76°; N1 on C2 axial; C3 on C2 equatorial; C15 on C14 equatorial  2.54
4          H18-N1-C2-C3 166°; N1-C2-C3-N4 90°; C3-N4-C5-C6 108°; C13-C14-C15-O16 -180°; C14-C15-O16-H35 180°; N1 on C2 equatorial; C3 on C2 axial; C15 on C14 axial      2.63

**N[C@@]1(C=O)C[C@@]23CCO[C@@H](Cl)[C@H]2S[C@@H]3CC[C@H]1CCO**

conformer  shape                                                                                                                                                                                                                    relative energy (kcal/mol)
1          H21-N1-C2-C3 46°; N1-C2-C3-O4 -155°; C16-C17-C18-C19 -173°; C17-C18-C19-O20 -77°; C18-C19-O20-H42 173°; C5 on C6 axial; C14 on C6 equatorial; Cl11 on C10 axial; S13 on C12 equatorial; hydrogen bond N1-H···O20 2.17 Å  0.00
2          H21-N1-C2-C3 -61°; N1-C2-C3-O4 -139°; C16-C17-C18-C19 -87°; C17-C18-C19-O20 -56°; C18-C19-O20-H42 -28°; hydrogen bond O20-H···O4 2.09 Å                                                                                  0.81
3          H21-N1-C2-C3 46°; N1-C2-C3-O4 -154°; C16-C17-C18-C19 -174°; C17-C18-C19-O20 -77°; C18-C19-O20-H42 173°; hydrogen bond N1-H···O20 2.17 Å                                                                                  2.01
4          H21-N1-C2-C3 53°; N1-C2-C3-O4 177°; C16-C17-C18-C19 -72°; C17-C18-C19-O20 -57°; C18-C19-O20-H42 -175°; C5 on C6 axial; C14 on C6 equatorial; Cl11 on C10 axial; S13 on C12 equatorial                                    2.09
5          H21-N1-C2-C3 62°; N1-C2-C3-O4 11°; C16-C17-C18-C19 -85°; C17-C18-C19-O20 173°; C18-C19-O20-H42 177°                                                                                                                      2.97

**N[C@@]1(C=O)C[C@@]23CCO[C@H](Cl)[C@H]2S[C@H]3CC[C@H]1CCO**

conformer  shape                                                                                                                                                                relative energy (kcal/mol)
1          H21-N1-C2-C3 -162°; N1-C2-C3-O4 -125°; C16-C17-C18-C19 -86°; C17-C18-C19-O20 -58°; C18-C19-O20-H42 -28°; hydrogen bond O20-H···O4 2.25 Å                             0.00
2          H21-N1-C2-C3 -18°; N1-C2-C3-O4 10°; C16-C17-C18-C19 82°; C17-C18-C19-O20 -52°; C18-C19-O20-H42 76°; hydrogen bond N1-H···O4 2.13 Å; hydrogen bond O20-H···N1 2.00 Å  1.66
3          H21-N1-C2-C3 51°; N1-C2-C3-O4 3°; C16-C17-C18-C19 -160°; C17-C18-C19-O20 46°; C18-C19-O20-H42 171°                                                                   2.41
4          H21-N1-C2-C3 59°; N1-C2-C3-O4 -137°; C16-C17-C18-C19 -101°; C17-C18-C19-O20 58°; C18-C19-O20-H42 -177°                                                               2.45
5          H21-N1-C2-C3 47°; N1-C2-C3-O4 2°; C16-C17-C18-C19 -61°; C17-C18-C19-O20 -178°; C18-C19-O20-H42 59°                                                                   3.02